# Calculated conformers (gas phase, atoms numbered as in the SMILES, hydrogens last, ±0.004 eV)

## Nc1ccc(/C=C/C2CC2)cc1

conformer: shape | ΔE (eV)
- 1: H13-N1-C2-C3 -28°; C4-C5-C6-C7 -14°; C6-C7-C8-C9 -92° | 0.000
- 2: H13-N1-C2-C3 156°; C4-C5-C6-C7 165°; C6-C7-C8-C9 16° | 0.007

## Nc1ccc(/C=C\C2CC2)cc1

- 1: H13-N1-C2-C3 -27°; C4-C5-C6-C7 -143°; C6-C7-C8-C9 -135° | 0.000
- 2: H13-N1-C2-C3 157°; C4-C5-C6-C7 -35°; C6-C7-C8-C9 -162° | 0.002
- 3: H13-N1-C2-C3 -155°; C4-C5-C6-C7 -154°; C6-C7-C8-C9 120° | 0.056
- 4: H13-N1-C2-C3 -157°; C4-C5-C6-C7 32°; C6-C7-C8-C9 117° | 0.058

## Nc1ccc(/C=C\[C@@H]2CO2)cc1

- 1: H13-N1-C2-C3 -26°; C4-C5-C6-C7 -40°; C6-C7-C8-C9 -169° | 0.000
- 2: H13-N1-C2-C3 26°; C4-C5-C6-C7 -38°; C6-C7-C8-C9 -175° | 0.002
- 3: H13-N1-C2-C3 27°; C4-C5-C6-C7 150°; C6-C7-C8-C9 -55° | 0.042

## Nc1ccc(/C=C/C=O)cc1

- 1: H12-N1-C2-C3 -25°; C4-C5-C6-C7 179°; C6-C7-C8-O9 -180° | 0.000
- 2: H12-N1-C2-C3 25°; C4-C5-C6-C7 2°; C6-C7-C8-O9 0° | 0.090